Deprotonation enthalpies of NCCNS(=O)(=O)CN, computed (isolated molecules, 298.15 K, ±0.5 kcal/mol):

ion formed,atom,deprotonation enthalpy (kcal/mol)
NCC[N-]S(=O)(=O)CN,N,341.1
[NH-]CS(=O)(=O)NCCN,N,361.7
N[CH-]S(=O)(=O)NCCN,C,369.2
[NH-]CCNS(=O)(=O)CN,N,369.9